# Calculated reaction energies (isolated molecules, 298.15 K, machine-learned potential, ±0.6 kcal/mol)

reaction	type	reaction enthalpy (kcal/mol)
O=C1OC(Cl)CC1F + ClCl (chlorine) ⇌ O=C1OC(Cl)CC1(F)Cl + Cl (hydrogen chloride)	chlorination of a saturated carbon	-26.9
O=C1OC(Cl)CC1F + ClCl (chlorine) ⇌ O=C1OC(Cl)C(Cl)C1F + Cl (hydrogen chloride)	chlorination of a saturated carbon	-24.5
O=C1OC(Cl)CC1F ⇌ O=C1OC=CC1F + Cl (hydrogen chloride)	loss of hydrogen chloride	16.7
O=C1OC(Cl)CC1F + O (water) ⇌ O=C1OC(O)CC1F + Cl (hydrogen chloride)	exchange of chlorine for hydroxyl	-2.7
CN1CCOC(CN)C1 + ClCl (chlorine) ⇌ NCC1CN(CCl)CCO1 + Cl (hydrogen chloride)	chlorination of a saturated carbon	-33.8
CN1CCOC(CN)C1 + ClCl (chlorine) ⇌ CN1CCOC(Cl)(CN)C1 + Cl (hydrogen chloride)	chlorination of a saturated carbon	-34.7
CN1CCOC(CN)C1 + C (methane) ⇌ CC1CN(C)CCO1 + CN (methylamine)	exchange of groups with methane	4.8
CCC1CC1=O + CO (methanol) ⇌ CCC1CC1(O)OC	addition of methanol to the carbonyl group	-22.0
CCC1CC1=O + CN (methylamine) ⇌ CCC1CC1=NC + O (water)	imine formation with methylamine	-5.5
CCC1CC1=O + C#N (hydrogen cyanide) ⇌ CCC1CC1(O)C#N	addition of hydrogen cyanide to the carbonyl group	-27.4
CCC1CC1=O + ClCl (chlorine) ⇌ CCC1(Cl)CC1=O + Cl (hydrogen chloride)	chlorination of a saturated carbon	-27.9
CCC1CC1=O + [H][H] (hydrogen) ⇌ CCC1CC1O	hydrogenation of the C=O bond	-28.9
CCC1CC1=O + ClCl (chlorine) ⇌ CC(Cl)C1CC1=O + Cl (hydrogen chloride)	chlorination of a saturated carbon	-31.1
CCC1CC1=O + C (methane) ⇌ CC (ethane) + CC1CC1=O	exchange of groups with methane	3.0
CCC1CC1=O + NO (hydroxylamine) ⇌ CCC1CC1=NO + O (water)	oxime formation	-12.4
C=CC(Cl)CCOC + BrBr (bromine) ⇌ COCCC(Cl)C(Br)CBr	addition of bromine to the C=C bond	-27.2
C=CC(Cl)CCOC + Br (hydrogen bromide) ⇌ COCCC(Cl)CCBr	addition of hydrogen bromide to the C=C bond	-16.6
C=CC(Cl)CCOC + ClCl (chlorine) ⇌ C=CC(Cl)CCOCCl + Cl (hydrogen chloride)	chlorination of a saturated carbon	-31.9
C=CC(Cl)CCOC + Cl (hydrogen chloride) ⇌ COCCC(Cl)C(C)Cl	addition of hydrogen chloride to the C=C bond	-17.0
C=CC(Cl)CCOC + O (water) ⇌ COCCC(Cl)CCO	addition of water to the C=C bond	-9.7
C=CC(Cl)CCOC + C (methane) ⇌ C=CC(Cl)CC + COC (dimethyl ether)	exchange of groups with methane	6.2
C=CC(Cl)CCOC + C=CC=C (1,3-butadiene) ⇌ COCCC(Cl)C1CC=CCC1	Diels-Alder reaction with 1,3-butadiene	-40.1
C=CC(Cl)CCOC + O (water) ⇌ COCCC(Cl)C(C)O	addition of water to the C=C bond	-14.9
Sc1cncnn1 + ClCl (chlorine) ⇌ Sc1nncnc1Cl + Cl (hydrogen chloride)	chlorination of the aromatic ring	-30.4
Sc1cncnn1 + O[N+](=O)[O-] (nitric acid) ⇌ O=[N+]([O-])c1ncnnc1S + O (water)	nitration of the aromatic ring with nitric acid	-20.8
Sc1cncnn1 + O[N+](=O)[O-] (nitric acid) ⇌ O=[N+]([O-])c1ncc(S)nn1 + O (water)	nitration of the aromatic ring with nitric acid	-21.0
Sc1cncnn1 + ClCl (chlorine) ⇌ Sc1cnc(Cl)nn1 + Cl (hydrogen chloride)	chlorination of the aromatic ring	-27.7
COC(=O)CP + ClCl (chlorine) ⇌ O=C(CP)OCCl + Cl (hydrogen chloride)	chlorination of a saturated carbon	-25.3
COC(=O)CP + ClCl (chlorine) ⇌ COC(=O)C(P)Cl + Cl (hydrogen chloride)	chlorination of a saturated carbon	-22.7
COC(=O)CP + C (methane) ⇌ CCP + COC=O (methyl formate)	exchange of groups with methane	9.7
COC(=O)CP + C (methane) ⇌ COC(C)=O (methyl acetate) + CP (methylphosphine)	exchange of groups with methane	2.0
COC(=O)CP + O (water) ⇌ CO (methanol) + O=C(O)CP	hydrolysis of the C(=O)-O bond	5.1
CSc1cc(C=O)on1 + CN (methylamine) ⇌ CN=Cc1cc(SC)no1 + O (water)	imine formation with methylamine	-7.7
CSc1cc(C=O)on1 + OO (hydrogen peroxide) ⇌ CS(=O)c1cc(C=O)on1 + O (water)	oxidation of the sulfur atom with hydrogen peroxide	-45.0
CSc1cc(C=O)on1 + OO (hydrogen peroxide) ⇌ CSc1cc(C(=O)O)on1 + O (water)	oxidation of the C(=O)-H group with hydrogen peroxide	-85.9
CSc1cc(C=O)on1 + O (water) ⇌ CSc1cc(C(O)O)on1	hydration of the carbonyl group	-5.8
CSc1cc(C=O)on1 + NO (hydroxylamine) ⇌ CSc1cc(C=NO)on1 + O (water)	oxime formation	-15.4
CSc1cc(C=O)on1 + C (methane) ⇌ C=O (formaldehyde) + CSc1cc(C)on1	exchange of groups with methane	5.9
CSc1cc(C=O)on1 + ClCl (chlorine) ⇌ CSc1noc(C=O)c1Cl + Cl (hydrogen chloride)	chlorination of the aromatic ring	-23.6
CSc1cc(C=O)on1 + [H][H] (hydrogen) ⇌ CSc1cc(CO)on1	hydrogenation of the C=O bond	-18.3
CSCCCC(C)(C)C + OO (hydrogen peroxide) ⇌ CS(=O)CCCC(C)(C)C + O (water)	oxidation of the sulfur atom with hydrogen peroxide	-53.0
CSCCCC(C)(C)C + ClCl (chlorine) ⇌ CSCC(Cl)CC(C)(C)C + Cl (hydrogen chloride)	chlorination of a saturated carbon	-29.4
CSCCCC(C)(C)C + ClCl (chlorine) ⇌ CSC(Cl)CCC(C)(C)C + Cl (hydrogen chloride)	chlorination of a saturated carbon	-30.8
CSCCCC(C)(C)C + C (methane) ⇌ CCC(C)(C)C + CCSC	exchange of groups with methane	2.9